Computed conformers (isolated molecules, atoms numbered as in the SMILES, hydrogens last, from a machine-learned potential, ±0.1 kcal/mol)

**O=C[C@@H](/C=C\Cl)[N+](=O)[O-]**

conformer  shape                                                 ΔE (kcal/mol)
1          O1-C2-C3-C4 28°; C2-C3-C4-C5 -124°; C2-C3-N7-O8 -62°  0.00
2          O1-C2-C3-C4 75°; C2-C3-C4-C5 33°; C2-C3-N7-O8 128°    2.23
3          O1-C2-C3-C4 -138°; C2-C3-C4-C5 37°; C2-C3-N7-O8 92°   2.37

**O=C[C@@H](/C=C/Cl)c1ccc(F)cc1**

conformer  shape                                                  ΔE (kcal/mol)
1          O1-C2-C3-C4 -2°; C2-C3-C4-C5 137°; C2-C3-C7-C8 127°    0.00
2          O1-C2-C3-C4 -10°; C2-C3-C4-C5 -125°; C2-C3-C7-C8 129°  0.51
3          O1-C2-C3-C4 -9°; C2-C3-C4-C5 7°; C2-C3-C7-C8 103°      1.22

**O=C[C@@H](/C=C/Cl)c1ccco1**

conformer  shape                                                   ΔE (kcal/mol)
1          O1-C2-C3-C4 0°; C2-C3-C4-C5 129°; C2-C3-C7-C8 -40°      0.00
2          O1-C2-C3-C4 111°; C2-C3-C4-C5 -117°; C2-C3-C7-C8 -127°  0.01
3          O1-C2-C3-C4 3°; C2-C3-C4-C5 -127°; C2-C3-C7-C8 -114°    0.28
4          O1-C2-C3-C4 5°; C2-C3-C4-C5 12°; C2-C3-C7-C8 -102°      0.99
5          O1-C2-C3-C4 2°; C2-C3-C4-C5 13°; C2-C3-C7-C8 115°       1.41

**O=C[C@@H](/C=C\Cl)c1ccco1**

conformer  shape                                                 ΔE (kcal/mol)
1          O1-C2-C3-C4 3°; C2-C3-C4-C5 -148°; C2-C3-C7-C8 117°   0.00
2          O1-C2-C3-C4 3°; C2-C3-C4-C5 -142°; C2-C3-C7-C8 122°   0.02
3          O1-C2-C3-C4 4°; C2-C3-C4-C5 -159°; C2-C3-C7-C8 -112°  0.17
4          O1-C2-C3-C4 -9°; C2-C3-C4-C5 -135°; C2-C3-C7-C8 -34°  0.61

**O=C[C@@H](/C=C/F)C1CC1**

conformer  shape                                                   ΔE (kcal/mol)
1          O1-C2-C3-C4 4°; C2-C3-C4-C5 137°; C2-C3-C7-C8 79°       0.00
2          O1-C2-C3-C4 114°; C2-C3-C4-C5 122°; C2-C3-C7-C8 152°    0.04
3          O1-C2-C3-C4 -116°; C2-C3-C4-C5 -111°; C2-C3-C7-C8 88°   0.06
4          O1-C2-C3-C4 -128°; C2-C3-C4-C5 -116°; C2-C3-C7-C8 -95°  0.64
5          O1-C2-C3-C4 -115°; C2-C3-C4-C5 24°; C2-C3-C7-C8 86°     0.89

**O=C[C@@H](/C=C\F)Cc1ccccc1**

conformer  shape                                                                    ΔE (kcal/mol)
1          O1-C2-C3-C4 -139°; C2-C3-C4-C5 -107°; C2-C3-C7-C8 -79°; C3-C7-C8-C9 86°  0.00
2          O1-C2-C3-C4 -13°; C2-C3-C4-C5 -155°; C2-C3-C7-C8 59°; C3-C7-C8-C9 75°    0.33
3          O1-C2-C3-C4 -1°; C2-C3-C4-C5 -144°; C2-C3-C7-C8 -68°; C3-C7-C8-C9 87°    0.43
4          O1-C2-C3-C4 -141°; C2-C3-C4-C5 39°; C2-C3-C7-C8 174°; C3-C7-C8-C9 100°   0.81